**Geometry of COc1cc(N(C)C)oc1Cc1ccccc1, C14H17NO2, calculated (gas phase, Å, at the energy minimum)**

34
C14H17NO2
H -3.65 -1.59 3.07
H -4.04 -1.75 0.75
H 1.98 0.97 3.63
H -0.12 2.87 -4.75
C 0.90 -0.71 0.14
H 1.04 1.88 -0.74
C 0.91 -0.10 -3.48
C 1.13 0.27 -2.15
H 0.26 3.54 -2.40
C -2.69 -1.11 2.93
C 0.23 2.14 -4.03
H 3.68 0.78 3.16
H 1.59 -1.74 -1.58
C 0.02 -0.38 2.20
H 2.67 -0.66 3.47
H -2.81 -0.03 3.07
C -0.90 -0.96 1.39
C 1.63 -0.74 -1.14
C 0.47 0.83 -4.41
C 0.44 2.52 -2.70
C 0.89 1.59 -1.77
O 2.37 0.36 1.69
H -3.40 -0.12 0.47
H 2.68 -0.53 -0.91
H -0.11 -0.10 3.23
H 0.30 0.52 -5.43
H -2.72 -1.51 -0.40
N -2.18 -1.43 1.62
C -3.14 -1.18 0.55
C 1.19 -0.23 1.37
C 2.68 0.36 3.07
O -0.41 -1.16 0.15
H -2.00 -1.48 3.69
H 1.09 -1.13 -3.78

Rotational constants (GHz): 0.638, 0.304, 0.236